**Calculated reaction thermochemistry (gas phase, 298.15 K, from a machine-learned potential, ±3 kJ/mol)**

reaction: reaction enthalpy (kJ/mol) | Gibbs energy of reaction (kJ/mol)
CSc1ccc(S(C)(=O)=O)o1 + ClCl = CSc1oc(S(C)(=O)=O)cc1Cl + Cl: -105.4 | -103.3